Conformers (calculated, isolated molecules, atoms numbered as in the SMILES, hydrogens last, ±0.004 eV)

**O=[N+]([O-])[C@@]1(O)c2ccncc2C[C@@H]1C(F)(F)F**

conformer: shape | energy above the lowest (eV)
1: O1-N2-C4-O5 -167°; N2-C4-O5-H18 -37°; C12-C13-C14-F15 59° | 0.000
2: O1-N2-C4-O5 156°; N2-C4-O5-H18 40°; C12-C13-C14-F15 -52° | 0.000
3: O1-N2-C4-O5 -23°; N2-C4-O5-H18 27°; C12-C13-C14-F15 175°; hydrogen bond O5-H···O1 1.97 Å | 0.030

**O=[N+]([O-])[C@@]1(O)c2ccncc2C[C@H]1C(F)(F)F**

1: O1-N2-C4-O5 20°; N2-C4-O5-H18 -34°; C12-C13-C14-F15 -63°; hydrogen bond O5-H···O1 2.04 Å | 0.000
2: O1-N2-C4-O5 -151°; N2-C4-O5-H18 -38°; C12-C13-C14-F15 -64°; hydrogen bond O5-H···O3 2.04 Å | 0.163

**O=C(NCO)NCCl**

1: O1-C2-N3-C4 -7°; C2-N3-C4-O5 -64°; N3-C4-O5-H12 69°; O1-C2-N6-C7 -12°; C2-N6-C7-Cl8 -83° | 0.000
2: O1-C2-N3-C4 4°; C2-N3-C4-O5 64°; N3-C4-O5-H12 -67°; O1-C2-N6-C7 178°; C2-N6-C7-Cl8 74°; hydrogen bond O5-H···O1 2.26 Å | 0.002
3: O1-C2-N3-C4 7°; C2-N3-C4-O5 64°; N3-C4-O5-H12 -68°; O1-C2-N6-C7 -19°; C2-N6-C7-Cl8 -86° | 0.016
4: O1-C2-N3-C4 5°; C2-N3-C4-O5 -69°; N3-C4-O5-H12 68°; O1-C2-N6-C7 178°; C2-N6-C7-Cl8 72°; hydrogen bond O5-H···O1 2.25 Å | 0.079

**COC[C@@H]1CC[C@@H](c2ccc(F)cc2)C1=O**

1: C1-O2-C3-C4 173°; O2-C3-C4-C5 55°; C6-C7-C8-C9 -1° | 0.000
2: C1-O2-C3-C4 176°; O2-C3-C4-C5 57°; C6-C7-C8-C9 -107° | 0.003
3: C1-O2-C3-C4 175°; O2-C3-C4-C5 55°; C6-C7-C8-C9 5° | 0.032
4: C1-O2-C3-C4 -180°; O2-C3-C4-C5 -64°; C6-C7-C8-C9 -1° | 0.034

**COC[C@@H]1CC[C@H](c2ccc(F)cc2)C1=O**

1: C1-O2-C3-C4 176°; O2-C3-C4-C5 56°; C6-C7-C8-C9 -68° | 0.000
2: C1-O2-C3-C4 174°; O2-C3-C4-C5 54°; C6-C7-C8-C9 174° | 0.039
3: C1-O2-C3-C4 171°; O2-C3-C4-C5 55°; C6-C7-C8-C9 -9° | 0.050
4: C1-O2-C3-C4 -179°; O2-C3-C4-C5 -64°; C6-C7-C8-C9 -7° | 0.064
5: C1-O2-C3-C4 180°; O2-C3-C4-C5 -66°; C6-C7-C8-C9 0° | 0.079

**CC(C)(C)C(=S)CC=O**

1: C1-C2-C5-S6 123°; C2-C5-C7-C8 105°; C5-C7-C8-O9 -127° | 0.000
2: C1-C2-C5-S6 109°; C2-C5-C7-C8 155°; C5-C7-C8-O9 135° | 0.046
3: C1-C2-C5-S6 11°; C2-C5-C7-C8 96°; C5-C7-C8-O9 -2° | 0.068
4: C1-C2-C5-S6 -163°; C2-C5-C7-C8 80°; C5-C7-C8-O9 -119° | 0.068
5: C1-C2-C5-S6 -172°; C2-C5-C7-C8 79°; C5-C7-C8-O9 137° | 0.178